# Reaction thermochemistry (computed, isolated molecules, 298.15 K, machine-learned potential, ±3 kJ/mol)

reaction: type; reaction enthalpy (kJ/mol); ΔG (kJ/mol)
- C#CCC(C=C)CCCC + Cl -> C#CCC(CCCC)C(C)Cl: addition of hydrogen chloride to the C=C bond; -71; -24
- C#CCC(C=C)CCCC + Br -> C#CCC(CCCC)C(C)Br: addition of hydrogen bromide to the C=C bond; -77; -28
- C#CCC(C=C)CCCC + ClCl -> C#CCC(C=C)CCCCCl + Cl: chlorination of a saturated carbon; -121; -116
- C#CCC(C=C)CCCC + C -> C#CCCC=C + CCCCC: exchange of groups with methane; 20; 12
- C#CCC(C=C)CCCC + Cl -> C#CCC(CCCl)CCCC: addition of hydrogen chloride to the C=C bond; -61; -12
- C#CCC(C=C)CCCC + [H][H] -> C#CCC(CC)CCCC: hydrogenation of the C=C bond; -122; -83
- C#CCC(C=C)CCCC + BrBr -> C#CCC(CCCC)C(Br)CBr: addition of bromine to the C=C bond; -120; -67
- C#CCC(C=C)CCCC + C -> C#C + C=CC(CC)CCCC: exchange of groups with methane; 31; 31
- CC(=O)Nc1nc(S(C)(=O)=O)co1 + ClCl -> CC(=O)Nc1nc(S(=O)(=O)CCl)co1 + Cl: chlorination of a saturated carbon; -96; -93
- CC(=O)Nc1nc(S(C)(=O)=O)co1 + O -> CC(=O)O + CS(=O)(=O)c1coc(N)n1: hydrolysis of the C(=O)-N bond; -10; -18
- CC(=O)Nc1nc(S(C)(=O)=O)co1 + O[N+](=O)[O-] -> CC(=O)Nc1nc(S(C)(=O)=O)c([N+](=O)[O-])o1 + O: nitration of the aromatic ring with nitric acid; -66; -58
- CC(=O)Nc1nc(S(C)(=O)=O)co1 + ClCl -> CC(=O)Nc1nc(S(C)(=O)=O)c(Cl)o1 + Cl: chlorination of the aromatic ring; -95; -93
- CC(=O)Nc1nc(S(C)(=O)=O)co1 + ClCl -> CS(=O)(=O)c1coc(NC(=O)CCl)n1 + Cl: chlorination of a saturated carbon; -98; -95
- CC(=O)Nc1nc(S(C)(=O)=O)co1 + C -> CC + CS(=O)(=O)c1coc(NC=O)n1: exchange of groups with methane; 39; 34
- Fc1ccc2ccc(F)nc2c1 + ClCl -> Fc1ccc2c(Cl)cc(F)nc2c1 + Cl: chlorination of the aromatic ring; -119; -117
- Fc1ccc2ccc(F)nc2c1 + ClCl -> Fc1ccc2cc(Cl)c(F)cc2n1 + Cl: chlorination of the aromatic ring; -109; -107
- Fc1ccc2ccc(F)nc2c1 + O[N+](=O)[O-] -> O=[N+]([O-])c1cc(F)cc2nc(F)ccc12 + O: nitration of the aromatic ring with nitric acid; -104; -98
- Fc1ccc2ccc(F)nc2c1 + O[N+](=O)[O-] -> O=[N+]([O-])c1cc2ccc(F)cc2nc1F + O: nitration of the aromatic ring with nitric acid; -90; -85
- COC(=O)c1cnc(C(=O)OC)nc1 + O[N+](=O)[O-] -> COC(=O)c1ncc(C(=O)OC)c([N+](=O)[O-])n1 + O: nitration of the aromatic ring with nitric acid; -90; -84
- COC(=O)c1cnc(C(=O)OC)nc1 + C -> COC(=O)c1cnc(C)nc1 + COC=O: exchange of groups with methane; -3; -15
- COC(=O)c1cnc(C(=O)OC)nc1 + O -> CO + COC(=O)c1cnc(C(=O)O)nc1: hydrolysis of the C(=O)-O bond; 13; 9
- COC(=O)c1cnc(C(=O)OC)nc1 + ClCl -> COC(=O)c1ncc(C(=O)OC)c(Cl)n1 + Cl: chlorination of the aromatic ring; -108; -105
- COC(=O)c1cnc(C(=O)OC)nc1 + ClCl -> COC(=O)c1cnc(C(=O)OCCl)nc1 + Cl: chlorination of a saturated carbon; -116; -112
- COC(=O)c1cnc(C(=O)OC)nc1 + O -> CO + COC(=O)c1ncc(C(=O)O)cn1: hydrolysis of the C(=O)-O bond; 23; 18
- COC(=O)c1cnc(C(=O)OC)nc1 + C -> COC(=O)c1ncc(C)cn1 + COC=O: exchange of groups with methane; 30; 18
- COC(=O)c1cnc(C(=O)OC)nc1 + ClCl -> COC(=O)c1ncc(C(=O)OCCl)cn1 + Cl: chlorination of a saturated carbon; -114; -110